# Enthalpies of homolysis (computed, isolated molecules, 298.15 K, ±0.02 eV)

## C=CCC(=S)COC(F)(F)F

bond	radicals formed	enthalpy of homolysis (eV)
C-C	allyl radical, [CH2]C=C + FC(F)(F)OC[C]=S	3.038
C-H	C=C[CH]C(=S)COC(F)(F)F + hydrogen atom, [H]	3.214
C-H	C=CCC(=S)[CH]OC(F)(F)F + hydrogen atom, [H]	3.383
C-O	[CH2]C(=S)CC=C + [O]C(F)(F)F	3.410
C-C	vinyl radical, [CH]=C + [CH2]C(=S)COC(F)(F)F	3.514
C-C	C=CC[C]=S + [CH2]OC(F)(F)F	3.591
C-O	C=CCC(=S)C[O] + F[C](F)F	4.469
C-H	C=[C]CC(=S)COC(F)(F)F + hydrogen atom, [H]	4.721
C-H	[CH]=CCC(=S)COC(F)(F)F + hydrogen atom, [H]	4.846
C-F	C=CCC(=S)CO[C](F)F + fluorine atom, [F]	5.554

## C=CCC(C)=S

bond	radicals formed	enthalpy of homolysis (eV)
C-C	allyl radical, [CH2]C=C + C[C]=S	3.006
C-H	C=C[CH]C(C)=S + hydrogen atom, [H]	3.200
C-C	vinyl radical, [CH]=C + [CH2]C(C)=S	3.578
C-H	[CH2]C(=S)CC=C + hydrogen atom, [H]	3.651
C-C	C=CC[C]=S + methyl radical, [CH3]	3.679
C-H	C=[C]CC(C)=S + hydrogen atom, [H]	4.685
C-H	[CH]=CCC(C)=S + hydrogen atom, [H]	4.820

## C=CCCC(=S)C(N)=O

bond	radicals formed	enthalpy of homolysis (eV)
C-C	allyl radical, [CH2]C=C + [CH2]C(=S)C(N)=O	2.408
C-H	C=CC[CH]C(=S)C(N)=O + hydrogen atom, [H]	3.479
C-C	C=CCC[C]=S + N[C]=O	3.546
C-N	C=CCCC(=S)[C]=O + amino radical, [NH2]	3.578
C-H	C=C[CH]CC(=S)C(N)=O + hydrogen atom, [H]	3.679
C-C	[CH2]CC=C + NC(=O)[C]=S	3.784
C-C	vinyl radical, [CH]=C + [CH2]CC(=S)C(N)=O	4.353
C-H	C=[C]CCC(=S)C(N)=O + hydrogen atom, [H]	4.692
C-H	[CH]=CCCC(=S)C(N)=O + hydrogen atom, [H]	4.843
N-H	C=CCCC(=S)C([NH])=O + hydrogen atom, [H]	4.946

## C=CCCC(=S)CCO

bond	radicals formed	enthalpy of homolysis (eV)
C-C	allyl radical, [CH2]C=C + [CH2]C(=S)CCO	2.527
C-C	[CH2]C(=S)CCC=C + [CH2]O	3.050
C-H	C=CC[CH]C(=S)CCO + hydrogen atom, [H]	3.551
C-H	C=CCCC(=S)[CH]CO + hydrogen atom, [H]	3.636
C-C	[CH2]CC=C + OCC[C]=S	3.672
C-H	C=C[CH]CC(=S)CCO + hydrogen atom, [H]	3.677
C-C	C=CCC[C]=S + [CH2]CO	3.756
C-H	C=CCCC(=S)C[CH]O + hydrogen atom, [H]	4.087
C-O	[CH2]CC(=S)CCC=C + hydroxyl radical, [OH]	4.188
C-C	vinyl radical, [CH]=C + [CH2]CC(=S)CCO	4.357
O-H	C=CCCC(=S)CC[O] + hydrogen atom, [H]	4.652
C-H	C=[C]CCC(=S)CCO + hydrogen atom, [H]	4.680
C-H	[CH]=CCCC(=S)CCO + hydrogen atom, [H]	4.817

## C=CCCC=S

bond	radicals formed	enthalpy of homolysis (eV)
C-C	allyl radical, [CH2]C=C + [CH2]C=S	2.384
C-H	C=CC[CH]C=S + hydrogen atom, [H]	3.408
C-C	[CH2]CC=C + [CH]=S	3.683
C-H	C=C[CH]CC=S + hydrogen atom, [H]	3.690
C-H	C=CCC[C]=S + hydrogen atom, [H]	3.971
C-C	vinyl radical, [CH]=C + [CH2]CC=S	4.350
C-H	C=[C]CCC=S + hydrogen atom, [H]	4.675
C-H	[CH]=CCCC=S + hydrogen atom, [H]	4.812

## CC#CC(=S)COc1ccccc1

bond	radicals formed	enthalpy of homolysis (eV)
C-O	[CH2]C(=S)C#CC + phenoxy radical, [O]c1ccccc1	2.103
C-C	CC#C[C]=S + [CH2]Oc1ccccc1	3.220
C-H	CC#CC(=S)[CH]Oc1ccccc1 + hydrogen atom, [H]	3.261
C-H	[CH2]C#CC(=S)COc1ccccc1 + hydrogen atom, [H]	3.725
C-O	CC#CC(=S)C[O] + phenyl radical, [c]1ccccc1	4.419
C-H	CC#CC(=S)COc1c[c]ccc1 + hydrogen atom, [H]	4.881
C-H	CC#CC(=S)COc1[c]cccc1 + hydrogen atom, [H]	4.887
C-H	CC#CC(=S)COc1cc[c]cc1 + hydrogen atom, [H]	4.929
C-C	[C]#CC + S=[C]COc1ccccc1	5.216
C-C	methyl radical, [CH3] + [C]#CC(=S)COc1ccccc1	5.346

## CC#CC(=S)Cc1ccc(OC)cc1

bond	radicals formed	enthalpy of homolysis (eV)
C-O	CC#CC(=S)Cc1ccc([O])cc1 + methyl radical, [CH3]	2.788
C-C	CC#C[C]=S + [CH2]c1ccc(OC)cc1	2.837
C-H	CC#CC(=S)[CH]c1ccc(OC)cc1 + hydrogen atom, [H]	3.274
C-H	[CH2]C#CC(=S)Cc1ccc(OC)cc1 + hydrogen atom, [H]	3.760
C-C	[CH2]C(=S)C#CC + COc1cc[c]cc1	3.770
C-H	[CH2]Oc1ccc(CC(=S)C#CC)cc1 + hydrogen atom, [H]	4.231
C-O	CC#CC(=S)Cc1cc[c]cc1 + methoxy radical, C[O]	4.420
C-H	CC#CC(=S)Cc1c[c]c(OC)cc1 + hydrogen atom, [H]	4.879
C-H	CC#CC(=S)Cc1[c]cc(OC)cc1 + hydrogen atom, [H]	4.886
C-C	[C]#CC + COc1ccc(C[C]=S)cc1	5.228
C-C	methyl radical, [CH3] + [C]#CC(=S)Cc1ccc(OC)cc1	5.237

## CC#CCC(=S)C1CCC1

bond	radicals formed	enthalpy of homolysis (eV)
C-C	[CH2]C#CC + S=[C]C1CCC1	3.114
C-H	CC#C[CH]C(=S)C1CCC1 + hydrogen atom, [H]	3.239
C-H	CC#CCC(=S)[C]1CCC1 + hydrogen atom, [H]	3.439
C-C	CC#CC[C]=S + [CH]1CCC1	3.837
C-H	[CH2]C#CCC(=S)C1CCC1 + hydrogen atom, [H]	3.946
C-H	CC#CCC(=S)C1C[CH]C1 + hydrogen atom, [H]	4.358
C-H	CC#CCC(=S)C1[CH]CC1 + hydrogen atom, [H]	4.392
C-C	[C]#CC + [CH2]C(=S)C1CCC1	4.611
C-C	methyl radical, [CH3] + [C]#CCC(=S)C1CCC1	5.462